Electron affinities of radicals, calculated (isolated molecules, 298.15 K, ±2 kJ/mol):

radical,anion,electron affinity (kJ/mol)
CO[N]c1nc[nH]n1,CO[N-]c1nc[nH]n1,126
C=C[CH]C(=O)NCBr,C=C[CH-]C(=O)NCBr,194
C=CC1C(F)N1C=N[O],C=CC1C(F)N1C=N[O-],199
CCCN=CCC[O],CCCN=CCC[O-],204
[CH2]C(=O)COC(=O)NC,[CH2-]C(=O)COC(=O)NC,208
CC(=N)O[CH]S(C)(=O)=O,CC(=N)O[CH-]S(C)(=O)=O,220
[CH2]S(=O)(=O)COC(C)=N,[CH2-]S(=O)(=O)COC(C)=N,242
CC([S])CCl,CC([S-])CCl,245
C[N]C(=O)OCC(C)=O,C[N-]C(=O)OCC(C)=O,285
CONC1=N[N]C=N1,CONc1nc[n-]n1,288
[N-]=[N+]=CC(=O)[CH]C(=O)O,[N-]=[N+]=CC(=O)[CH-]C(=O)O,317
[N-]=[N+]=CC(=O)CC([O])=O,[N-]=[N+]=CC(=O)CC(=O)[O-],387